# Conformers, computed (gas phase, atoms numbered as in the SMILES, hydrogens last, ±0.004 eV)

## COC(=O)c1nc(OC)co1

conformer: shape | ΔE (eV)
1: C1-O2-C3-O4 0°; O2-C3-C5-N6 0°; N6-C7-O8-C9 1° | 0.000
2: C1-O2-C3-O4 0°; O2-C3-C5-N6 180°; N6-C7-O8-C9 0° | 0.017
3: C1-O2-C3-O4 0°; O2-C3-C5-N6 0°; N6-C7-O8-C9 180° | 0.032
4: C1-O2-C3-O4 0°; O2-C3-C5-N6 -179°; N6-C7-O8-C9 180° | 0.063
5: C1-O2-C3-O4 -169°; O2-C3-C5-N6 20°; N6-C7-O8-C9 2° | 0.322

## C=CCC(=O)SCCC#N

1: C1-C2-C3-C4 119°; C2-C3-C4-O5 65°; C3-C4-S6-C7 178°; C4-S6-C7-C8 -77°; S6-C7-C8-C9 -65° | 0.000
2: C1-C2-C3-C4 117°; C2-C3-C4-O5 65°; C3-C4-S6-C7 177°; C4-S6-C7-C8 -77°; S6-C7-C8-C9 -63° | 0.000
3: C1-C2-C3-C4 123°; C2-C3-C4-O5 55°; C3-C4-S6-C7 -180°; C4-S6-C7-C8 -78°; S6-C7-C8-C9 -178° | 0.002
4: C1-C2-C3-C4 -121°; C2-C3-C4-O5 -63°; C3-C4-S6-C7 -178°; C4-S6-C7-C8 -78°; S6-C7-C8-C9 -63° | 0.003
5: C1-C2-C3-C4 -112°; C2-C3-C4-O5 86°; C3-C4-S6-C7 175°; C4-S6-C7-C8 -77°; S6-C7-C8-C9 -63° | 0.019

## N#CCC[SiH2]F

1: C2-C3-C4-Si5 -179°; C3-C4-Si5-F6 -55° | 0.000
2: C2-C3-C4-Si5 -66°; C3-C4-Si5-F6 -58° | 0.011
3: C2-C3-C4-Si5 -66°; C3-C4-Si5-F6 73° | 0.065

## CC(=O)c1csc(S)n1

1: C1-C2-C4-C5 -180°; S6-C7-S8-H14 180° | 0.000
2: C1-C2-C4-C5 180°; S6-C7-S8-H14 -1° | 0.012
3: C1-C2-C4-C5 0°; S6-C7-S8-H14 -180° | 0.147
4: C1-C2-C4-C5 0°; S6-C7-S8-H14 1° | 0.178

## CC(=O)[C@@H]1CCC[C@H](COc2cccs2)O1

1: C1-C2-C4-C5 106°; C7-C8-C9-O10 62°; C8-C9-O10-C11 178°; C9-O10-C11-C12 0°; C2 on C4 equatorial; C9 on C8 equatorial | 0.000
2: C1-C2-C4-C5 131°; C7-C8-C9-O10 170°; C8-C9-O10-C11 177°; C9-O10-C11-C12 1°; C2 on C4 equatorial; C9 on C8 equatorial | 0.011
3: C1-C2-C4-C5 107°; C7-C8-C9-O10 -54°; C8-C9-O10-C11 -175°; C9-O10-C11-C12 -2°; C2 on C4 equatorial; C9 on C8 equatorial | 0.019
4: C1-C2-C4-C5 105°; C7-C8-C9-O10 62°; C8-C9-O10-C11 78°; C9-O10-C11-C12 6°; C2 on C4 equatorial; C9 on C8 equatorial | 0.030
5: C1-C2-C4-C5 109°; C7-C8-C9-O10 66°; C8-C9-O10-C11 81°; C9-O10-C11-C12 1°; C2 on C4 equatorial; C9 on C8 equatorial | 0.031

## CC[C@@H]1CC[C@@H](C)[C@H](NC(=O)Nc2noc(P(C)C)n2)C1

1: C1-C2-C3-C4 -175°; C6-C8-N9-C10 105°; C8-N9-C10-O11 1°; N9-C10-N12-C13 2°; C10-N12-C13-N14 -2°; C2 on C3 equatorial; C7 on C6 equatorial; N9 on C8 equatorial; hydrogen bond N9-H···N14 1.97 Å | 0.000
2: C1-C2-C3-C4 62°; C6-C8-N9-C10 156°; C8-N9-C10-O11 -3°; N9-C10-N12-C13 -1°; C10-N12-C13-N14 2°; C2 on C3 equatorial; C7 on C6 equatorial; N9 on C8 equatorial; hydrogen bond N9-H···N14 1.97 Å | 0.035
3: C1-C2-C3-C4 63°; C6-C8-N9-C10 157°; C8-N9-C10-O11 -2°; N9-C10-N12-C13 2°; C10-N12-C13-N14 0°; C2 on C3 equatorial; C7 on C6 equatorial; N9 on C8 equatorial; hydrogen bond N9-H···N14 1.97 Å | 0.035
4: C1-C2-C3-C4 -63°; C6-C8-N9-C10 158°; C8-N9-C10-O11 -4°; N9-C10-N12-C13 -3°; C10-N12-C13-N14 -175°; C2 on C3 equatorial; C7 on C6 equatorial; N9 on C8 equatorial; hydrogen bond N9-H···N20 1.97 Å | 0.046
5: C1-C2-C3-C4 -64°; C6-C8-N9-C10 93°; C8-N9-C10-O11 -149°; N9-C10-N12-C13 44°; C10-N12-C13-N14 173°; C2 on C3 equatorial; C7 on C6 equatorial; N9 on C8 equatorial | 0.338